Proton affinities of N#CCCC(=S)OCN (calculated, gas phase, 298.15 K, ±2 kJ/mol):

| ion formed | atom | proton affinity (kJ/mol) |
| --- | --- | --- |
| N#CCCC(=S)OC[NH3+] | N | 907.3 |